# Conformers, calculated (gas phase, atoms numbered as in the SMILES, hydrogens last, ±0.4 kJ/mol)

## CN(C)C[P@@H]c1ccco1

conformer  shape                                                  energy above the lowest (kJ/mol)
1          C1-N2-C4-P5 -163°; N2-C4-P5-C6 82°; C4-P5-C6-C7 -131°  0.0
2          C1-N2-C4-P5 -63°; N2-C4-P5-C6 89°; C4-P5-C6-C7 -139°   0.8
3          C1-N2-C4-P5 169°; N2-C4-P5-C6 94°; C4-P5-C6-C7 -138°   2.4
4          C1-N2-C4-P5 -65°; N2-C4-P5-C6 178°; C4-P5-C6-C7 -124°  3.0
5          C1-N2-C4-P5 -61°; N2-C4-P5-C6 94°; C4-P5-C6-C7 69°     5.6

## C#C[C@@H]1[C@H](F)O[C@@H](C#COCCOC(F)(F)F)N1C#N

conformer  shape                                                                                    energy above the lowest (kJ/mol)
1          C9-O10-C11-C12 -169°; O10-C11-C12-O13 -69°; C11-C12-O13-C14 174°; C12-O13-C14-F15 -61°   0.0
2          C9-O10-C11-C12 -166°; O10-C11-C12-O13 -65°; C11-C12-O13-C14 -102°; C12-O13-C14-F15 -63°  3.3
3          C9-O10-C11-C12 177°; O10-C11-C12-O13 -72°; C11-C12-O13-C14 174°; C12-O13-C14-F15 179°    6.5
4          C9-O10-C11-C12 96°; O10-C11-C12-O13 -71°; C11-C12-O13-C14 171°; C12-O13-C14-F15 -62°     8.9
5          C9-O10-C11-C12 75°; O10-C11-C12-O13 -179°; C11-C12-O13-C14 -176°; C12-O13-C14-F15 -179°  9.8